Enthalpies of isomers, computed (isolated molecules, 298.15 K):

C13H22BN3O4S (±4 kJ/mol):

isomer	relative enthalpy (kJ/mol)
CNC(=O)N(c1ccsn1)[C@@]1(B(O)O)COCCC[C@@H](C)C1	0
CNC[C@@H]1C[C@H](B(O)O)CC[C@H]1NS(=O)(=O)c1cccnc1	4

C13H11N5O3S (±4 kJ/mol):

isomer	relative enthalpy (kJ/mol)
O=S(=O)(Nc1ccccc1NO)c1cnnc2cnccc12	309
COc1ccccc1S(=O)(=O)Nc1ncnc2ncncc12	80
CC(=O)Nc1cnc2c([C@@](O)(S)c3nnon3)cccc2c1	198
O=C(Nc1nnns1)[C@@H]1COCCc2c1oc1cccnc21	137
COC(=O)c1cnc(N(C)c2cnc(C#N)c(C(N)=O)c2)s1	0

C10H21BN6O2S (±1.3 kJ/mol):

isomer	relative enthalpy (kJ/mol)
NN[C@@H](Cc1cnns1)C[C@H]1NCCCN[C@H]1B(O)O	4
NN[C@@H](Cc1cnns1)C[C@@H]1NCCCN[C@H]1B(O)O	15
NN[C@@H](Cc1cnns1)C[C@H]1NCCCN[C@@H]1B(O)O	0
NN[C@@H](Cc1cnns1)C[C@@H]1NCCCN[C@@H]1B(O)O	11

C10H9NO (±2 kJ/mol):

isomer	relative enthalpy (kJ/mol)
C#CC[C@@H](N=O)c1ccccc1	266
C#C[C@@H](Cc1ccccc1)N=O	273
c1ccc(On2cccc2)cc1	97
C=C/C=C/C(=O)c1ccncc1	0
C=C/C=C(\CC#N)C(=O)C#CC	160

C6H12N2O2S (±0.9 kJ/mol):

isomer	relative enthalpy (kJ/mol)
CSCNC(=O)[C@@H](N)[C@H]1CO1	4
CSCNC(=O)[C@@H](N)[C@@H]1CO1	0

C6H10N2O3 (±0.9 kJ/mol):

isomer	relative enthalpy (kJ/mol)
CN(/C=C\C(=O)O)CC(N)=O	8
CN(/C=C/C(=O)O)CC(N)=O	0

C6H6F3NO4 (±1 kJ/mol):

isomer	relative enthalpy (kJ/mol)
NC(=O)[C@@H](O)/C=C/C(=O)OC(F)(F)F	8
NC(=O)[C@@H](O)/C=C\C(=O)OC(F)(F)F	0

C6H12N2O (±0.8 kJ/mol):

isomer	relative enthalpy (kJ/mol)
C1C[C@@H]2NCOC[C@@H]2N1	0
C1C[C@@H]2NCOC[C@H]2N1	13